Relaxed molecules: calculated positions (Å); atoms in the order of the SMILES, hydrogens last

# NC[C@H](O)CC(=O)CBr

Bonds of each atom but hydrogen, with their lengths:
N1: C2 1.464, H10 1.012, H11 1.008
C2: N1 1.464, C3 1.522, H12 1.094, H13 1.088
C3: C2 1.522, O4 1.417, C5 1.525, H14 1.098
O4: C3 1.417, H15 0.968
C5: C3 1.525, C6 1.512, H16 1.089, H17 1.089
C6: C5 1.512, O7 1.212, C8 1.510
O7: C6 1.212
C8: C6 1.510, Br9 1.946, H18 1.084, H19 1.085
Br9: C8 1.946

Double bond: C6=O7

C3 [C@H]: H14, O4, C5 anticlockwise seen from C2

atom x y z
N1 -2.079 1.826 0.189
C2 -1.590 0.512 -0.231
C3 -0.538 0.066 0.774
O4 0.429 1.090 0.932
C5 0.194 -1.208 0.365
C6 1.058 -0.948 -0.848
O7 0.606 -0.956 -1.972
C8 2.513 -0.623 -0.610
Br9 3.418 -2.235 -0.002
H10 -2.775 1.740 0.918
H11 -2.511 2.318 -0.578
H12 -2.371 -0.250 -0.305
H13 -1.129 0.614 -1.211
H14 -1.035 -0.124 1.734
H15 -0.079 1.912 0.883
H16 0.807 -1.550 1.197
H17 -0.531 -1.982 0.118
H18 2.988 -0.317 -1.535
H19 2.623 0.115 0.178

# CC(C)(C)[C@H]1C(=O)NC(=O)[C@@H]1CO

Bonds of each atom but hydrogen, with their lengths:
C1: C2 1.528, H14 1.091, H15 1.090, H16 1.091
C2: C1 1.528, C3 1.529, C4 1.529, C5 1.547
C3: C2 1.529, H17 1.089, H18 1.090, H19 1.091
C4: C2 1.529, H20 1.090, H21 1.086, H22 1.092
C5: C2 1.547, C6 1.527, C11 1.535, H23 1.096
C6: C5 1.527, O7 1.204, N8 1.389
O7: C6 1.204
N8: C6 1.389, C9 1.374, H24 1.010
C9: N8 1.374, O10 1.211, C11 1.513
O10: C9 1.211
C11: C5 1.535, C9 1.513, C12 1.528, H25 1.091
C12: C11 1.528, O13 1.406, H26 1.089, H27 1.097
O13: C12 1.406, H28 0.964

Double bonds: C6=O7, C9=O10

atom x y z
C1 -1.860 -0.984 0.305
C2 -0.872 -0.042 0.991
C3 -0.016 -0.826 1.986
C4 -1.668 1.029 1.738
C5 0.018 0.623 -0.085
C6 1.150 1.467 0.496
O7 1.092 2.334 1.329
N8 2.327 1.079 -0.131
C9 2.168 0.097 -1.079
O10 3.040 -0.312 -1.813
C11 0.719 -0.339 -1.055
C12 0.158 -0.338 -2.476
O13 0.778 -1.303 -3.290
H14 -2.473 -0.445 -0.419
H15 -2.528 -1.418 1.049
H16 -1.363 -1.806 -0.212
H17 -0.658 -1.335 2.704
H18 0.648 -0.164 2.541
H19 0.589 -1.587 1.491
H20 -2.307 0.554 2.483
H21 -1.014 1.737 2.238
H22 -2.310 1.581 1.048
H23 -0.611 1.317 -0.654
H24 3.209 1.538 0.044
H25 0.702 -1.367 -0.689
H26 -0.903 -0.580 -2.445
H27 0.260 0.669 -2.899
H28 1.730 -1.181 -3.198

# COC(=O)N(C(=O)O)c1ccc(C(F)(F)F)cc1

Bonds of each atom but hydrogen, with their lengths:
C1: O2 1.437, H19 1.083, H20 1.086, H21 1.086
O2: C1 1.437, C3 1.326
C3: O2 1.326, O4 1.218, N5 1.376
O4: C3 1.218
N5: C3 1.376, C6 1.433, C9 1.437
C6: N5 1.433, O7 1.194, O8 1.319
O7: C6 1.194
O8: C6 1.319, H22 0.984
C9: N5 1.437, C10 1.386, C18 1.388
C10: C9 1.386, C11 1.389, H23 1.081
C11: C10 1.389, C12 1.388, H24 1.079
C12: C11 1.388, C13 1.501, C17 1.391
C13: C12 1.501, F14 1.340, F15 1.341, F16 1.335
F14: C13 1.340
F15: C13 1.341
F16: C13 1.335
C17: C12 1.391, C18 1.386, H25 1.081
C18: C9 1.388, C17 1.386, H26 1.081

Double bonds: C3=O4, C6=O7
Aromatic bonds: C9:C10, C9:C18, C10:C11, C11:C12, C12:C17, C17:C18

atom x y z
C1 -0.162 -3.610 -0.714
O2 0.041 -2.192 -0.599
C3 0.891 -1.687 -1.483
O4 1.467 -2.354 -2.324
N5 1.036 -0.327 -1.332
C6 1.875 0.476 -2.171
O7 1.944 1.654 -1.988
O8 2.528 -0.172 -3.116
C9 0.321 0.373 -0.301
C10 -0.866 1.018 -0.612
C11 -1.554 1.703 0.381
C12 -1.043 1.733 1.671
C13 -1.757 2.472 2.765
F14 -1.035 3.511 3.207
F15 -1.980 1.682 3.825
F16 -2.939 2.949 2.369
C17 0.153 1.092 1.978
C18 0.839 0.410 0.986
H19 -0.876 -3.852 0.063
H20 -0.559 -3.852 -1.695
H21 0.775 -4.136 -0.558
H22 2.308 -1.130 -3.063
H23 -1.241 0.991 -1.625
H24 -2.479 2.209 0.152
H25 0.544 1.128 2.985
H26 1.773 -0.091 1.201

# COc1ccc(/C=C\CO)cc1

Bonds of each atom but hydrogen, with their lengths:
C1: O2 1.415, H13 1.091, H14 1.091, H15 1.086
O2: C1 1.415, C3 1.359
C3: O2 1.359, C4 1.392, C12 1.397
C4: C3 1.392, C5 1.394, H16 1.079
C5: C4 1.394, C6 1.395, H17 1.080
C6: C5 1.395, C7 1.467, C11 1.403
C7: C6 1.467, C8 1.342, H18 1.085
C8: C7 1.342, C9 1.498, H19 1.084
C9: C8 1.498, O10 1.431, H20 1.088, H21 1.092
O10: C9 1.431, H22 0.960
C11: C6 1.403, C12 1.381, H23 1.082
C12: C3 1.397, C11 1.381, H24 1.081

Double bond: C7=C8
Aromatic bonds: C3:C4, C3:C12, C4:C5, C5:C6, C6:C11, C11:C12

C7=C8 Z: C6 and C9 on the same side

atom x y z
C1 1.739 -0.158 3.721
O2 0.966 0.911 3.210
C3 0.558 0.808 1.918
C4 0.862 -0.258 1.076
C5 0.388 -0.263 -0.235
C6 -0.393 0.783 -0.726
C7 -0.921 0.824 -2.094
C8 -1.297 -0.207 -2.867
C9 -1.282 -1.652 -2.473
O10 -0.031 -2.300 -2.721
C11 -0.661 1.860 0.132
C12 -0.204 1.874 1.435
H13 2.673 -0.271 3.168
H14 1.185 -1.097 3.691
H15 1.960 0.100 4.753
H16 1.470 -1.082 1.417
H17 0.663 -1.080 -0.886
H18 -1.046 1.820 -2.505
H19 -1.666 0.023 -3.860
H20 -1.455 -1.757 -1.404
H21 -2.079 -2.182 -2.998
H22 0.239 -2.087 -3.617
H23 -1.248 2.693 -0.232
H24 -0.422 2.699 2.099

# CS(=O)(=O)C[C@H](Br)CC=O

Bonds of each atom but hydrogen, with their lengths:
C1: S2 1.762, H11 1.086, H12 1.088, H13 1.088
S2: C1 1.762, O3 1.432, O4 1.438, C5 1.786
O3: S2 1.432
O4: S2 1.438
C5: S2 1.786, C6 1.521, H14 1.092, H15 1.089
C6: C5 1.521, Br7 1.959, C8 1.519, H16 1.086
Br7: C6 1.959
C8: C6 1.519, C9 1.511, H17 1.093, H18 1.088
C9: C8 1.511, O10 1.208, H19 1.100
O10: C9 1.208

Double bonds: S2=O3, S2=O4, C9=O10

C6 [C@H]: H16, Br7, C8 anticlockwise seen from C5

atom x y z
C1 1.293 0.773 -1.659
S2 1.155 1.167 0.053
O3 1.619 2.508 0.248
O4 1.734 0.096 0.818
C5 -0.601 1.195 0.376
C6 -1.349 -0.118 0.206
Br7 -3.221 0.267 0.638
C8 -0.846 -1.263 1.069
C9 0.205 -2.095 0.371
O10 0.293 -2.185 -0.830
H11 0.778 1.535 -2.236
H12 2.359 0.796 -1.873
H13 0.893 -0.223 -1.835
H14 -0.653 1.539 1.411
H15 -1.017 1.974 -0.261
H16 -1.375 -0.428 -0.835
H17 -1.667 -1.951 1.287
H18 -0.460 -0.908 2.022
H19 0.864 -2.679 1.031

# O=C(Cc1cccs1)[C@H](O)Oc1ccccc1

Bonds of each atom but hydrogen, with their lengths:
O1: C2 1.209
C2: O1 1.209, C3 1.513, C9 1.534
C3: C2 1.513, C4 1.496, H18 1.091, H19 1.088
C4: C3 1.496, C5 1.368, S8 1.722
C5: C4 1.368, C6 1.422, H20 1.080
C6: C5 1.422, C7 1.364, H21 1.079
C7: C6 1.364, S8 1.713, H22 1.077
S8: C4 1.722, C7 1.713
C9: C2 1.534, O10 1.377, O11 1.414, H23 1.092
O10: C9 1.377, H24 0.967
O11: C9 1.414, C12 1.372
C12: O11 1.372, C13 1.391, C17 1.392
C13: C12 1.391, C14 1.393, H25 1.079
C14: C13 1.393, C15 1.388, H26 1.081
C15: C14 1.388, C16 1.392, H27 1.080
C16: C15 1.392, C17 1.388, H28 1.082
C17: C12 1.392, C16 1.388, H29 1.080

Double bond: O1=C2
Aromatic bonds: C4:C5, C4:S8, C5:C6, C6:C7, C7:S8, C12:C13, C12:C17, C13:C14, C14:C15, C15:C16, C16:C17

C9 [C@H]: H23, O10, O11 anticlockwise seen from C2

atom x y z
O1 -3.314 -0.034 -2.019
C2 -2.374 0.280 -1.327
C3 -2.355 1.527 -0.471
C4 -1.036 2.233 -0.485
C5 -0.003 2.118 0.404
C6 1.135 2.885 0.031
C7 0.947 3.563 -1.138
S8 -0.611 3.275 -1.788
C9 -1.159 -0.654 -1.249
O10 -1.324 -1.737 -2.084
O11 -1.104 -0.997 0.122
C12 0.085 -1.493 0.595
C13 1.095 -1.989 -0.223
C14 2.267 -2.458 0.366
C15 2.430 -2.447 1.744
C16 1.404 -1.960 2.549
C17 0.233 -1.481 1.979
H18 -2.571 1.208 0.550
H19 -3.170 2.165 -0.806
H20 -0.052 1.492 1.283
H21 2.047 2.931 0.605
H22 1.631 4.222 -1.645
H23 -0.242 -0.128 -1.522
H24 -2.263 -1.767 -2.313
H25 0.964 -2.042 -1.293
H26 3.052 -2.847 -0.267
H27 3.342 -2.818 2.188
H28 1.516 -1.948 3.625
H29 -0.573 -1.098 2.588

# CS/C=C\C=C/C1CC1

Bonds of each atom but hydrogen, with their lengths:
C1: S2 1.801, H10 1.087, H11 1.088, H12 1.088
S2: C1 1.801, C3 1.746
C3: S2 1.746, C4 1.346, H13 1.084
C4: C3 1.346, C5 1.448, H14 1.081
C5: C4 1.448, C6 1.346, H15 1.083
C6: C5 1.346, C7 1.470, H16 1.085
C7: C6 1.470, C8 1.512, C9 1.511, H17 1.079
C8: C7 1.512, C9 1.496, H18 1.079, H19 1.080
C9: C7 1.511, C8 1.496, H20 1.079, H21 1.080

Double bonds: C3=C4, C5=C6

C3=C4 Z: S2 and C5 on the same side
C5=C6 Z: C4 and C7 on the same side

atom x y z
C1 -2.651 3.749 1.202
S2 -1.480 2.457 1.652
C3 -1.710 1.382 0.295
C4 -0.828 0.442 -0.091
C5 0.472 0.243 0.516
C6 1.333 -0.748 0.221
C7 1.125 -1.841 -0.739
C8 2.313 -2.341 -1.529
C9 1.743 -3.186 -0.434
H10 -2.353 4.239 0.279
H11 -3.655 3.341 1.105
H12 -2.643 4.475 2.012
H13 -2.661 1.480 -0.215
H14 -1.121 -0.198 -0.912
H15 0.771 0.966 1.265
H16 2.285 -0.764 0.741
H17 0.175 -1.868 -1.249
H18 2.140 -2.644 -2.550
H19 3.259 -1.852 -1.351
H20 1.181 -4.066 -0.706
H21 2.303 -3.267 0.486

# C=C(C)[C@H]1C(=O)NC(=O)[C@H]1CC#N

Bonds of each atom but hydrogen, with their lengths:
C1: C2 1.334, H14 1.081, H15 1.081
C2: C1 1.334, C3 1.501, C4 1.513
C3: C2 1.501, H16 1.089, H17 1.092, H18 1.091
C4: C2 1.513, C5 1.527, C10 1.546, H19 1.087
C5: C4 1.527, O6 1.202, N7 1.388
O6: C5 1.202
N7: C5 1.388, C8 1.382, H20 1.008
C8: N7 1.382, O9 1.205, C10 1.518
O9: C8 1.205
C10: C4 1.546, C8 1.518, C11 1.523, H21 1.094
C11: C10 1.523, C12 1.463, H22 1.089, H23 1.089
C12: C11 1.463, N13 1.155
N13: C12 1.155

Double bonds: C1=C2, C5=O6, C8=O9
Triple bond: C12#N13

atom x y z
C1 -0.428 1.809 1.579
C2 -0.455 1.169 0.409
C3 -0.059 1.829 -0.880
C4 -0.883 -0.281 0.353
C5 -1.798 -0.506 -0.848
O6 -2.934 -0.139 -0.987
N7 -1.056 -1.175 -1.812
C8 0.214 -1.536 -1.403
O9 1.076 -2.003 -2.103
C10 0.278 -1.267 0.090
C11 1.674 -0.864 0.547
C12 1.752 -0.827 2.007
N13 1.775 -0.812 3.162
H14 -0.103 2.838 1.641
H15 -0.723 1.321 2.497
H16 0.314 2.835 -0.695
H17 0.719 1.272 -1.406
H18 -0.913 1.900 -1.555
H19 -1.424 -0.529 1.263
H20 -1.400 -1.346 -2.744
H21 0.027 -2.222 0.561
H22 2.396 -1.585 0.166
H23 1.948 0.117 0.161